Isomers of C16H24N2O4S2 (computed, isolated molecules, 298.15 K, machine-learned potential, ±0.015 eV):

isomer: enthalpy above the lowest of these (eV)
CO[C@@H]1[C@@H]([C@H](SC)C(=O)c2oncc2C(N)=O)CCCC[C@H]1SC: 0.153
CO[C@@H]1[C@@H]([C@H](SC)C(=O)c2oncc2C(N)=O)CCCC[C@@H]1SC: 0.053
CO[C@@H]1[C@@H]([C@@H](SC)C(=O)c2oncc2C(N)=O)CCCC[C@H]1SC: 0.035
CO[C@@H]1[C@@H]([C@@H](SC)C(=O)c2oncc2C(N)=O)CCCC[C@@H]1SC: 0.000